Computed conformers (isolated molecules, atoms numbered as in the SMILES, hydrogens last, from a machine-learned potential, ±0.1 kcal/mol):

CS[C@@H]1CC[C@@H]2[C@@H]3CNCC[C@H]3[C@H]2C1:

| conformer | shape | relative energy (kcal/mol) |
| --- | --- | --- |
| 1 | C1-S2-C3-C4 -161°; S2 on C3 axial; C7 on C6 equatorial; C12 on C13 equatorial; C6 on C7 equatorial; C13 on C12 equatorial | 0.00 |
| 2 | C1-S2-C3-C4 -75°; S2 on C3 axial; C7 on C6 equatorial; C12 on C13 equatorial; C6 on C7 equatorial; C13 on C12 equatorial | 0.18 |
| 3 | C1-S2-C3-C4 -161° | 2.03 |
| 4 | C1-S2-C3-C4 -73° | 2.17 |
| 5 | C1-S2-C3-C4 -162° | 2.50 |

CS[C@@H]1CC[C@@H]2C[C@@H](C(C)=O)CC[C@@H]2C1:

| conformer | shape | relative energy (kcal/mol) |
| --- | --- | --- |
| 1 | C1-S2-C3-C4 -167°; C7-C8-C9-C10 -154° | 0.00 |
| 2 | C1-S2-C3-C4 -72°; C7-C8-C9-C10 -173° | 0.46 |
| 3 | C1-S2-C3-C4 72°; C7-C8-C9-C10 -64° | 0.82 |
| 4 | C1-S2-C3-C4 -72°; C7-C8-C9-C10 83° | 1.04 |
| 5 | C1-S2-C3-C4 72°; C7-C8-C9-C10 81° | 1.41 |

CS[C@@H]1CC[C@@H]2C[C@@H](C(C)=O)CC[C@H]2C1:

| conformer | shape | relative energy (kcal/mol) |
| --- | --- | --- |
| 1 | C1-S2-C3-C4 -71°; C7-C8-C9-C10 174° | 0.00 |
| 2 | C1-S2-C3-C4 -70°; C7-C8-C9-C10 -150° | 0.14 |
| 3 | C1-S2-C3-C4 -178°; C7-C8-C9-C10 175° | 0.42 |
| 4 | C1-S2-C3-C4 55°; C7-C8-C9-C10 175° | 0.77 |
| 5 | C1-S2-C3-C4 -166°; C7-C8-C9-C10 -172° | 0.79 |

CS[C@@H]1CC[C@@H]2C[C@H](C(C)=O)CC[C@H]2C1:

| conformer | shape | relative energy (kcal/mol) |
| --- | --- | --- |
| 1 | C1-S2-C3-C4 -71°; C7-C8-C9-C10 82°; S2 on C3 axial; C7 on C6 equatorial; C13 on C14 equatorial; C5 on C6 equatorial; C9 on C8 equatorial; C15 on C14 equatorial | 0.00 |
| 2 | C1-S2-C3-C4 -166°; C7-C8-C9-C10 59°; S2 on C3 axial; C7 on C6 equatorial; C13 on C14 equatorial; C5 on C6 equatorial; C9 on C8 equatorial; C15 on C14 equatorial | 0.13 |
| 3 | C1-S2-C3-C4 -167°; C7-C8-C9-C10 175°; S2 on C3 axial; C7 on C6 equatorial; C13 on C14 equatorial; C5 on C6 equatorial; C9 on C8 equatorial; C15 on C14 equatorial | 0.24 |
| 4 | C1-S2-C3-C4 92°; C7-C8-C9-C10 86°; S2 on C3 axial; C7 on C6 equatorial; C13 on C14 equatorial; C5 on C6 equatorial; C9 on C8 equatorial; C15 on C14 equatorial | 4.18 |
| 5 | C1-S2-C3-C4 90°; C7-C8-C9-C10 172°; S2 on C3 axial; C7 on C6 equatorial; C13 on C14 equatorial; C5 on C6 equatorial; C9 on C8 equatorial; C15 on C14 equatorial | 4.40 |

CS[C@@H]1CC[C@@H]2C[C@@H](/C=C/[C@H]3CCNC3)CCC[C@@H]21:

| conformer | shape | relative energy (kcal/mol) |
| --- | --- | --- |
| 1 | C1-S2-C3-C4 -178°; C7-C8-C9-C10 -21°; C9-C10-C11-C12 130° | 0.00 |
| 2 | C1-S2-C3-C4 -179°; C7-C8-C9-C10 -118°; C9-C10-C11-C12 -21° | 1.28 |
| 3 | C1-S2-C3-C4 -177°; C7-C8-C9-C10 -124°; C9-C10-C11-C12 3° | 1.37 |
| 4 | C1-S2-C3-C4 -70°; C7-C8-C9-C10 10°; C9-C10-C11-C12 125° | 1.65 |
| 5 | C1-S2-C3-C4 -175°; C7-C8-C9-C10 -110°; C9-C10-C11-C12 127° | 1.89 |

CS[C@@H]1CC[C@@H]2C[C@H](/C=C\[C@@H]3CCNC3)CCC[C@H]21:

| conformer | shape | relative energy (kcal/mol) |
| --- | --- | --- |
| 1 | C1-S2-C3-C4 -73°; C7-C8-C9-C10 114°; C9-C10-C11-C12 -123° | 0.00 |
| 2 | C1-S2-C3-C4 -67°; C7-C8-C9-C10 125°; C9-C10-C11-C12 -127° | 0.42 |
| 3 | C1-S2-C3-C4 -152°; C7-C8-C9-C10 127°; C9-C10-C11-C12 -126° | 1.14 |
| 4 | C1-S2-C3-C4 55°; C7-C8-C9-C10 107°; C9-C10-C11-C12 -129° | 1.16 |
| 5 | C1-S2-C3-C4 63°; C7-C8-C9-C10 107°; C9-C10-C11-C12 -127° | 1.31 |